Computed enthalpies of isomers (gas phase, 298.15 K)

C12H14FN3OS2 (±0.013 eV):

isomer: enthalpy above the lowest of these (eV)
CC(=O)N[C@H]1C[C@H]2S[C@@]2(CNc2cccnc2F)S1: 0.000
CC(=O)N[C@H]1C[C@@H]2S[C@]2(CNc2cccnc2F)S1: 0.055

C11H14N2O (±0.03 eV):

Cc1ccc([C@](O)(C#N)CCN)cc1: 0.000
CN(C)[C@](O)(C#N)Cc1ccccc1: 0.578

C18H36S (±0.013 eV):

CSCC(C)(C)[C@H]1CCC[C@@H]([C@@H](C)CC(C)(C)C)C1: 0.000
CSCC(C)(C)[C@H]1CCC[C@@H]([C@H](C)CC(C)(C)C)C1: 0.049
CSCC(C)(C)[C@H]1CCC[C@H]([C@@H](C)CC(C)(C)C)C1: 0.128
CSCC(C)(C)[C@H]1CCC[C@H]([C@H](C)CC(C)(C)C)C1: 0.208

C5H7NO3S (±0.02 eV):

O=C(O)N1C[C@H](S)CC1=O: 0.000
NC(=O)[C@H]1C[C@H](S)OC1=O: 0.335
CC(=O)NC(=O)CC(=O)S: 0.402
NC(=O)[C@H]1C[C@H](S)C(=O)O1: 0.443
NC(=O)C(=O)CCC(=O)S: 0.649
CSC(=O)CC(=O)C(N)=O: 0.754

C15H29N3O2S2 (±0.014 eV):

CSCC(C)(C)N1CCN(CC[C@]2(S)CCOC2)[C@H]1/C=N/O: 0.000
CSCC(C)(C)N1CCN(CC[C@]2(S)CCOC2)[C@@H]1/C=N\O: 0.048
CSCC(C)(C)N1CCN(CC[C@]2(S)CCOC2)[C@@H]1/C=N/O: 0.104
CSCC(C)(C)N1CCN(CC[C@]2(S)CCOC2)[C@H]1/C=N\O: 0.133

C8H8FNO (±0.009 eV):

C=C/C=C(\CF)C(=O)CC#N: 0.000
C=C/C=C(/CF)C(=O)CC#N: 0.015

C8H11NO4 (±0.02 eV):

CC[C@H]1C(=O)NC(=O)[C@@H]1CC(=O)O: 0.000
COC(=O)[C@H]1CC(=O)N(C(C)=O)C1: 0.820
CC(=O)NCC(=O)/C=C/CC(=O)O: 1.335
CC(=O)O[C@H](O)CC(=O)CCC#N: 1.473
O=C(O)[C@H](O)c1ccc(CCO)[nH]1: 1.611
COC(=O)CC(=O)/C=C/CC(N)=O: 1.626
CC(=O)CC(=O)C(=O)CNC(C)=O: 1.704
CC(=O)C/C=N\C(=O)COC(C)=O: 1.910
COC(=O)[C@H]1NC(=O)[C@H]1CC(C)=O: 1.924
COC(=O)/C=N\C(=O)CCC(C)=O: 2.151
C=C[C@H](O/C=C\OC(C)=O)C(N)=O: 2.623
C=CC/C=N/OC(=O)CCC(=O)O: 3.243

C11H10O (±0.01 eV):

O=C=C/C=C/Cc1ccccc1: 0.000
O=C=C/C=C\Cc1ccccc1: 0.024